Computed vibrations (isolated molecules, harmonic):

**ClC/C=N/CCc1ccccc1, C10H12ClN**

Harmonic vibrations (cm^-1): 21, 34, 61, 100, 110, 126, 269, 286, 351, 360, 412, 476, 502, 514, 584, 629, 712, 754, 766, 784, 846, 861, 890, 929, 971, 988, 1005, 1006, 1020, 1050, 1052, 1064, 1107, 1122, 1172, 1194, 1199, 1230, 1232, 1251, 1280, 1332, 1353, 1366, 1374, 1396, 1478, 1485, 1489, 1507, 1534, 1632, 1654, 1723, 2989, 3037, 3050, 3089, 3091, 3104, 3166, 3171, 3175, 3186, 3194, 3206
Zero-point energy: 124.5 kcal/mol
Entropy at 298.15 K (vibrations below 60 cm^-1 counted as 60): 453.6 J/(mol K)
Rotational constants (GHz): 1.219, 0.433, 0.364

**ClC/C=N\CCc1ccccc1, C10H12ClN**

Harmonic vibrations (cm^-1): 36, 57, 76, 82, 121, 174, 271, 306, 360, 374, 412, 492, 518, 561, 583, 628, 714, 760, 767, 786, 837, 860, 864, 927, 961, 990, 996, 1007, 1015, 1020, 1050, 1062, 1079, 1110, 1173, 1197, 1199, 1212, 1233, 1260, 1280, 1330, 1349, 1366, 1375, 1417, 1467, 1485, 1490, 1525, 1534, 1631, 1653, 1710, 3017, 3051, 3090, 3092, 3105, 3109, 3165, 3178, 3178, 3188, 3197, 3208
Zero-point energy: 124.8 kcal/mol
Entropy at 298.15 K (vibrations below 60 cm^-1 counted as 60): 446.9 J/(mol K)
Rotational constants (GHz): 1.029, 0.610, 0.465